## Electron affinities of radicals, computed (gas phase, 298.15 K, ±0.02 eV)

| radical | anion | electron affinity (eV) |
| --- | --- | --- |
| CN([CH]S(C)(=O)=O)N=O | CN([CH-]S(C)(=O)=O)N=O | 2.433 |
| [CH2]S(=O)(=O)CN(C)N=O | [CH2-]S(=O)(=O)CN(C)N=O | 2.712 |